**Computed electron affinities of radicals (isolated molecules, 298.15 K, machine-learned potential, ±0.5 kcal/mol)**

| radical | anion | electron affinity (kcal/mol) |
| --- | --- | --- |
| C=CCC[NH] | C=CCC[NH-] | 18.7 |
| O[N]CN(O)C1CC1 | O[N-]CN(O)C1CC1 | 27.2 |
| [O]N(CNO)C1CC1 | [O-]N(CNO)C1CC1 | 30.4 |
| N#C[C]1CCC(O)C1 | N#C[C-]1CCC(O)C1 | 32.1 |
| NCNC(=O)[C](N)CO | NCNC(=O)[C-](N)CO | 33.4 |
| [NH]CNC(=O)C(N)CO | [NH-]CNC(=O)C(N)CO | 36.1 |
| [NH]C(CO)C(=O)NCN | [NH-]C(CO)C(=O)NCN | 48.8 |
| N#CC1CCC([O])C1 | N#CC1CCC([O-])C1 | 57.3 |
| NCNC(=O)C(N)C[O] | NCNC(=O)C(N)C[O-] | 58.0 |
| C#CC1CCCC([O])O1 | C#CC1CCCC([O-])O1 | 60.2 |
| [C]#CC1CCCC(O)O1 | [C-]#CC1CCCC(O)O1 | 75.8 |
| [C]#CCOC=C | [C-]#CCOC=C | 76.2 |
| NC[N]C(=O)C(N)CO | NC[N-]C(=O)C(N)CO | 76.9 |
| [O]C(=O)C1CCCCS1 | O=C([O-])C1CCCCS1 | 82.3 |